Effects of one substituent, computed (isolated molecules, 298.15 K, ±2 kJ/mol)

**Bond dissociation enthalpy**

substituent	molecule	product	bond dissociation enthalpy (kJ/mol)
cyano	CSC(C#N)NC(=O)c1ccccc1	CS[CH]C#N + [NH]C(=O)c1ccccc1	316
vinyl	C=CC(NC(=O)c1ccccc1)SC	C=C[CH]SC + [NH]C(=O)c1ccccc1	322
methylthio	CSC(NC(=O)c1ccccc1)SC	CS[CH]SC + [NH]C(=O)c1ccccc1	354
carbamoyl	CSC(NC(=O)c1ccccc1)C(N)=O	CS[CH]C(N)=O + [NH]C(=O)c1ccccc1	355
tert-butyl	CSC(NC(=O)c1ccccc1)C(C)(C)C	CS[CH]C(C)(C)C + [NH]C(=O)c1ccccc1	375
hydroxymethyl	CSC(CO)NC(=O)c1ccccc1	CS[CH]CO + [NH]C(=O)c1ccccc1	379
hydroxy	CSC(O)NC(=O)c1ccccc1	CS[CH]O + [NH]C(=O)c1ccccc1	383
fluoro	CSC(F)NC(=O)c1ccccc1	CS[CH]F + [NH]C(=O)c1ccccc1	393

**Cleavage of the disulfide with hydrogen with [H][H]**

substituent	molecule	product	reaction enthalpy (kJ/mol)
tert-butyl	CC(C)(C)CSSCC(C)(C)C	CC(C)(C)CS + CC(C)(C)CS	-22
H	CSSCC(C)(C)C	CC(C)(C)CS + CS	-21
fluoromethyl	CC(C)(C)CSSCCF	CC(C)(C)CS + FCCS	-21
dimethylphosphino	CP(C)CSSCC(C)(C)C	CC(C)(C)CS + CP(C)CS	-20
mercapto	CC(C)(C)CSSCS	CC(C)(C)CS + SCS	-18
acetamido	CC(=O)NCSSCC(C)(C)C	CC(=O)NCS + CC(C)(C)CS	-13
4-nitrophenyl	CC(C)(C)CSSCc1ccc([N+](=O)[O-])cc1	CC(C)(C)CS + O=[N+]([O-])c1ccc(CS)cc1	-9

**Deprotonation enthalpy**

substituent	molecule	product	deprotonation enthalpy (kJ/mol)
carboxy	O=C(O)COC(=O)CC(F)(F)F	O=C(O)COC(=O)[CH-]C(F)(F)F	1396
nitro	O=C(CC(F)(F)F)OC[N+](=O)[O-]	O=C([CH-]C(F)(F)F)OC[N+](=O)[O-]	1409
trifluoromethyl	O=C(CC(F)(F)F)OCC(F)(F)F	O=C([CH-]C(F)(F)F)OCC(F)(F)F	1430
hydroxymethyl	O=C(CC(F)(F)F)OCCO	O=C([CH-]C(F)(F)F)OCCO	1432
acetyl	CC(=O)COC(=O)CC(F)(F)F	CC(=O)COC(=O)[CH-]C(F)(F)F	1435
ethynyl	C#CCOC(=O)CC(F)(F)F	C#CCOC(=O)[CH-]C(F)(F)F	1453
dimethylamino	CN(C)COC(=O)CC(F)(F)F	CN(C)COC(=O)[CH-]C(F)(F)F	1461
tert-butyl	CC(C)(C)COC(=O)CC(F)(F)F	CC(C)(C)COC(=O)[CH-]C(F)(F)F	1464